A distorted molecule: calculated positions (Å) and forces (eV/Å, ±0.009); atoms in the order of the SMILES, hydrogens last

## C[C@@H]1C=CCC1

Energy above the relaxed shape: 3.66 eV

16
positions, forces
C -1.80 -0.62 0.66 2.68 1.29 -12.31
C -0.26 -0.79 0.17 -2.78 5.03 4.43
C 0.52 0.22 1.14 -2.12 -4.22 2.86
C 1.46 0.90 0.60 -4.92 -3.60 -8.43
C 1.29 0.72 -1.03 4.29 -3.11 3.96
C 0.02 -0.08 -1.07 -1.65 2.22 -3.51
H -2.43 -1.22 -0.18 1.23 1.09 1.40
H -2.14 -1.04 1.38 -2.83 -5.14 9.34
H -2.30 0.30 0.57 0.43 1.73 -0.07
H -0.06 -1.81 0.26 0.95 -1.47 0.05
H 0.40 0.17 2.27 -0.02 -0.08 -1.43
H 2.03 1.39 1.13 6.16 5.45 4.52
H 1.34 1.64 -1.48 -0.11 1.59 -1.30
H 2.26 0.05 -1.30 -2.14 1.61 0.15
H 0.06 -0.75 -1.91 -0.19 -0.27 -0.62
H -0.77 0.77 -1.37 1.02 -2.12 0.97